## Enthalpies of isomers (computed, isolated molecules, 298.15 K)

### C14H20O5 (±0.3 kcal/mol)

isomer,enthalpy above the lowest of these (kcal/mol)
COC(=O)[C@@]12CCC[C@@H]1[C@@](C(C)=O)(C(=O)OC)CC2,0.0
COC(=O)[C@@]12CCC[C@@H]1[C@](C(C)=O)(C(=O)OC)CC2,0.7
COC(=O)[C@@]12CCC[C@H]1[C@@](C(C)=O)(C(=O)OC)CC2,10.3
COC(=O)[C@@]12CCC[C@H]1[C@](C(C)=O)(C(=O)OC)CC2,10.8

### C9H12N4O2S (±0.3 kcal/mol)

isomer,enthalpy above the lowest of these (kcal/mol)
CS[C@@H]1CO[C@H](NC(=O)c2cnncn2)C1,0.0
CS[C@@H]1CO[C@@H](NC(=O)c2cnncn2)C1,1.0

### C15H20ClN7O (±0.3 kcal/mol)

isomer,enthalpy above the lowest of these (kcal/mol)
C#Cc1nc([C@@H]([C@@H](CCl)[C@@H](N)c2ccnc(CN)n2)N(C)C)no1,0.0
C#Cc1nc([C@@H]([C@H](CCl)[C@H](N)c2ccnc(CN)n2)N(C)C)no1,1.3
C#Cc1nc([C@@H]([C@@H](CCl)[C@H](N)c2ccnc(CN)n2)N(C)C)no1,2.5
C#Cc1nc([C@@H]([C@H](CCl)[C@@H](N)c2ccnc(CN)n2)N(C)C)no1,3.8

### C10H18F3N3O5 (±0.3 kcal/mol)

isomer,enthalpy above the lowest of these (kcal/mol)
CO[C@@H]1O[C@@H](NO)[C@@H](C(F)(F)F)[C@@]2([C@@H](O)NN)OC[C@@]12C,0.0
CO[C@@H]1O[C@@H](NO)[C@H](C(F)(F)F)[C@]2([C@@H](O)NN)OC[C@@]12C,22.2
CO[C@@H]1O[C@@H](NO)[C@H](C(F)(F)F)[C@@]2([C@@H](O)NN)OC[C@]12C,23.6
CO[C@@H]1O[C@@H](NO)[C@@H](C(F)(F)F)[C@]2([C@@H](O)NN)OC[C@@]12C,24.6

### C14H18O (±0.2 kcal/mol)

isomer,enthalpy above the lowest of these (kcal/mol)
CC(C)[C@@H]1C[C@H]1Oc1ccc2c(c1)CC2,0.0
CC(C)[C@@H]1C[C@@H]1Oc1ccc2c(c1)CC2,0.4

### C7H6F3NS (±0.5 kcal/mol)

isomer,enthalpy above the lowest of these (kcal/mol)
Nc1cc(S)cc(C(F)(F)F)c1,0.0
CSc1ncccc1C(F)(F)F,8.9
CSc1ccc(C(F)(F)F)nc1,10.1
FC(F)(F)c1nc2c(s1)CCC2,11.8
CSc1ccncc1C(F)(F)F,13.9
CSc1cccnc1C(F)(F)F,14.4